Relaxed molecules, computed positions (bohr). Atoms in the order of the SMILES, hydrogens last

FC(F)(F)O[C@@H]1C=C[C@H](Cl)C=C1

18
FC(F)(F)O[C@@H]1C=C[C@H](Cl)C=C1
F 0.509 -2.817 -5.648
C -1.610 -1.643 -4.904
F -2.604 -0.495 -6.880
F -3.202 -3.467 -4.157
O -1.185 0.071 -3.103
C -0.108 -0.925 -0.772
C -1.964 -0.482 1.305
C -1.374 0.722 3.434
C 1.195 1.756 3.941
Cl 0.903 5.055 4.790
C 2.972 1.538 1.768
C 2.382 0.336 -0.361
H 0.176 -2.953 -1.031
H -3.849 -1.210 1.004
H -2.772 0.993 4.897
H 2.002 0.891 5.625
H 4.805 2.413 1.993
H 3.720 0.216 -1.900

COC(N)(C[SiH3])OC

21
COC(N)(C[SiH3])OC
C 1.873 -3.936 -0.644
O -0.157 -2.238 -0.243
C 0.551 0.302 0.009
N 2.121 1.099 -2.063
C -1.905 1.793 0.024
Si -3.445 2.029 -3.168
O 1.996 0.630 2.248
C 0.771 -0.103 4.514
H 2.731 -3.638 -2.495
H 3.304 -3.749 0.829
H 1.067 -5.820 -0.575
H 2.183 3.010 -2.098
H 3.917 0.508 -1.765
H -3.218 0.878 1.319
H -1.533 3.688 0.755
H -2.074 3.829 -4.797
H -3.605 -0.448 -4.419
H -6.030 3.026 -2.790
H 0.011 -2.012 4.369
H 2.198 -0.042 5.988
H -0.754 1.197 5.002